# Bonds broken and formed (calculated, gas phase, 298.15 K, bond dissociation enthalpies in kcal/mol, machine-learned potential, ±0.5 kcal/mol)

NC(=O)Cc1ccco1 + ClCl → Clc1ccco1 + NC(=O)CCl; broken C-C in NC(=O)Cc1ccco1 109.0, Cl-Cl in ClCl 57.8; formed C-Cl in Clc1ccco1 101.1, C-Cl in NC(=O)CCl 80.2; ΔH 166.8 - 181.3 = -14.5 kcal/mol

C=CCC(C)CO + S → CS + C=CCCCO; broken C-C in C=CCC(C)CO 89.5, S-H in S 90.9; formed C-S in CS 74.4, C-H in C=CCCCO 99.8; ΔH 180.4 - 174.2 = 6.2 kcal/mol

CC1(C2CC2)OCCO1 + ClCl → Cl + CC1(C2(Cl)CC2)OCCO1; broken H-C in CC1(C2CC2)OCCO1 108.1, Cl-Cl in ClCl 57.8; formed H-Cl in Cl 103.0, C-Cl in CC1(C2(Cl)CC2)OCCO1 91.8; ΔH 165.9 - 194.8 = -28.9 kcal/mol